# Computed conformers (gas phase, atoms numbered as in the SMILES, hydrogens last, machine-learned potential, ±0.4 kJ/mol)

## O=C(O)N1CCO[C@@H]([N+](=O)[O-])C1

conformer: shape, relative energy (kJ/mol)
1: O1-C2-O3-H13 -2°; O1-C2-N4-C5 -8°; O7-C8-N9-O10 1°, 0.00
2: O1-C2-O3-H13 1°; O1-C2-N4-C5 166°; O7-C8-N9-O10 3°, 1.49
3: O1-C2-O3-H13 0°; O1-C2-N4-C5 -177°; O7-C8-N9-O10 19°, 11.38
4: O1-C2-O3-H13 0°; O1-C2-N4-C5 -5°; O7-C8-N9-O10 23°, 12.33
5: O1-C2-O3-H13 -1°; O1-C2-N4-C5 -173°; O7-C8-N9-O10 -161°, 13.10

## CC(C)(C)CS(=O)(=O)NCO

1: C1-C2-C5-S6 50°; C2-C5-S6-O7 -77°; C5-S6-N9-C10 -99°; S6-N9-C10-O11 -71°; N9-C10-O11-H26 65°; hydrogen bond O11-H···O8 2.18 Å, 0.00
2: C1-C2-C5-S6 -63°; C2-C5-S6-O7 -68°; C5-S6-N9-C10 -100°; S6-N9-C10-O11 -71°; N9-C10-O11-H26 66°; hydrogen bond O11-H···O8 2.19 Å, 0.47
3: C1-C2-C5-S6 -170°; C2-C5-S6-O7 -35°; C5-S6-N9-C10 96°; S6-N9-C10-O11 71°; N9-C10-O11-H26 -65°; hydrogen bond O11-H···O8 2.16 Å, 1.90
4: C1-C2-C5-S6 174°; C2-C5-S6-O7 177°; C5-S6-N9-C10 -116°; S6-N9-C10-O11 -69°; N9-C10-O11-H26 69°; hydrogen bond O11-H···O8 2.27 Å, 7.55
5: C1-C2-C5-S6 169°; C2-C5-S6-O7 169°; C5-S6-N9-C10 -105°; S6-N9-C10-O11 66°; N9-C10-O11-H26 -81°, 13.87

## N#Cc1ccc([C@@H]2CCN2)cc1

1: C5-C6-C7-C8 82°, 0.00
2: C5-C6-C7-C8 150°, 14.82

## N#CCC(=O)/C=C\C(=O)O

1: C2-C3-C4-O5 -175°; C3-C4-C6-C7 68°; C6-C7-C8-O9 5°; C7-C8-O10-H15 179°, 0.00
2: C2-C3-C4-O5 137°; C3-C4-C6-C7 -84°; C6-C7-C8-O9 5°; C7-C8-O10-H15 180°, 1.44
3: C2-C3-C4-O5 1°; C3-C4-C6-C7 83°; C6-C7-C8-O9 -5°; C7-C8-O10-H15 -179°, 6.95
4: C2-C3-C4-O5 140°; C3-C4-C6-C7 -174°; C6-C7-C8-O9 176°; C7-C8-O10-H15 2°; hydrogen bond O10-H···O5 1.66 Å, 9.75
5: C2-C3-C4-O5 -177°; C3-C4-C6-C7 -72°; C6-C7-C8-O9 176°; C7-C8-O10-H15 179°, 10.79

## C1C[C@@H]2CCO[C@@]23N[C@H]3O1

1: differs in other angles, 0.00
2: differs in other angles, 2.71
3: differs in other angles, 10.86
4: differs in other angles, 13.35
5: differs in other angles, 14.08

## NC(=O)Nc1c(Cl)ncc2ncsc12

1: H15-N1-C2-O3 12°; N1-C2-N4-C5 -173°; C2-N4-C5-C6 137°, 0.00
2: H15-N1-C2-O3 154°; N1-C2-N4-C5 10°; C2-N4-C5-C6 116°, 9.06
3: H15-N1-C2-O3 -151°; N1-C2-N4-C5 21°; C2-N4-C5-C6 -84°, 13.37
4: H15-N1-C2-O3 -147°; N1-C2-N4-C5 178°; C2-N4-C5-C6 71°, 18.43